Computed reaction thermochemistry (gas phase, 298.15 K, ±3 kJ/mol)

reaction: type | heat of reaction (kJ/mol) | Gibbs energy of reaction (kJ/mol)
NCCNC[N+](=O)[O-] + methane, C = CCNC[N+](=O)[O-] + methylamine, CN: exchange of groups with methane | 20.7 | 11.4
NCCNC[N+](=O)[O-] + methane, C = ethylamine, CCN + CNC[N+](=O)[O-]: exchange of groups with methane | 21.2 | 11.7
NCCNC[N+](=O)[O-] + chlorine, ClCl = NCCNC(Cl)[N+](=O)[O-] + hydrogen chloride, Cl: chlorination of a saturated carbon | -111.7 | -109.0
NCCNC[N+](=O)[O-] + chlorine, ClCl = NCC(Cl)NC[N+](=O)[O-] + hydrogen chloride, Cl: chlorination of a saturated carbon | -132.9 | -131.0
OOCc1ccco1 = 2-formylfuran, O=Cc1ccco1 + water, O: loss of water from the hydroperoxide | -251.7 | -295.5
OOCc1ccco1 + methane, C = methyl hydroperoxide, COO + 2-methylfuran, Cc1ccco1: exchange of groups with methane | 14.6 | 5.2
OOCc1ccco1 + hydrogen, [H][H] = furfuryl alcohol, OCc1ccco1 + water, O: reduction of the hydroperoxide with hydrogen | -315.1 | -324.7
OOCc1ccco1 + nitric acid, O[N+](=O)[O-] = O=[N+]([O-])c1ccc(COO)o1 + water, O: nitration of the aromatic ring with nitric acid | -103.6 | -98.1
COc1ccncc1Cc1ccccc1 + chlorine, ClCl = COc1cc(Cl)ncc1Cc1ccccc1 + hydrogen chloride, Cl: chlorination of the aromatic ring | -130.1 | -127.0
COc1ccncc1Cc1ccccc1 + chlorine, ClCl = COc1ccncc1Cc1ccc(Cl)cc1 + hydrogen chloride, Cl: chlorination of the aromatic ring | -123.7 | -120.8
COc1ccncc1Cc1ccccc1 + nitric acid, O[N+](=O)[O-] = COc1ccncc1Cc1cccc([N+](=O)[O-])c1 + water, O: nitration of the aromatic ring with nitric acid | -131.6 | -124.0
COc1ccncc1Cc1ccccc1 + chlorine, ClCl = COc1ccncc1C(Cl)c1ccccc1 + hydrogen chloride, Cl: chlorination of a saturated carbon | -114.0 | -111.0
C#Cc1nc2ccc([N+](=O)[O-])cc2[nH]1 + hydrogen, [H][H] = C=Cc1nc2ccc([N+](=O)[O-])cc2[nH]1: hydrogenation of the C#C bond to C=C | -190.0 | -153.5
C#Cc1nc2ccc([N+](=O)[O-])cc2[nH]1 + methane, C = acetylene, C#C + Cc1nc2ccc([N+](=O)[O-])cc2[nH]1: exchange of groups with methane | 10.6 | 8.2
C#Cc1nc2ccc([N+](=O)[O-])cc2[nH]1 + chlorine, ClCl = C#Cc1nc2ccc([N+](=O)[O-])c(Cl)c2[nH]1 + hydrogen chloride, Cl: chlorination of the aromatic ring | -94.5 | -92.4
C#Cc1nc2ccc([N+](=O)[O-])cc2[nH]1 + 3 hydrogen, [H][H] = C#Cc1nc2ccc(N)cc2[nH]1 + 2 water, O: reduction of the nitro group with hydrogen | -452.9 | -439.9